# Effects of one substituent, calculated (gas phase, 298.15 K, machine-learned potential, ±1.8 kJ/mol)

## Deprotonation enthalpy

{"substituent": "cyanomethyl", "molecule": "CS(=O)(=O)CC(N)CC#N", "product": "CS(=O)(=O)CC([NH-])CC#N", "deprotonation_enthalpy_kj_per_mol": 1532.6}
{"substituent": "hydroxy", "molecule": "CS(=O)(=O)CC(N)O", "product": "CS(=O)(=O)CC([NH-])O", "deprotonation_enthalpy_kj_per_mol": 1541.8}
{"substituent": "4-methylphenyl", "molecule": "Cc1ccc(C(N)CS(C)(=O)=O)cc1", "product": "Cc1ccc(C([NH-])CS(C)(=O)=O)cc1", "deprotonation_enthalpy_kj_per_mol": 1554.8}
{"substituent": "2-furyl", "molecule": "CS(=O)(=O)CC(N)c1ccco1", "product": "CS(=O)(=O)CC([NH-])c1ccco1", "deprotonation_enthalpy_kj_per_mol": 1559.3}
{"substituent": "2-oxopropyl", "molecule": "CC(=O)CC(N)CS(C)(=O)=O", "product": "CC(=O)CC([NH-])CS(C)(=O)=O", "deprotonation_enthalpy_kj_per_mol": 1565.2}
{"substituent": "methoxymethyl", "molecule": "COCC(N)CS(C)(=O)=O", "product": "COCC([NH-])CS(C)(=O)=O", "deprotonation_enthalpy_kj_per_mol": 1566.1}
{"substituent": "ethyl", "molecule": "CCC(N)CS(C)(=O)=O", "product": "CCC([NH-])CS(C)(=O)=O", "deprotonation_enthalpy_kj_per_mol": 1567.9}
{"substituent": "aminomethyl", "molecule": "CS(=O)(=O)CC(N)CN", "product": "CS(=O)(=O)CC([NH-])CN", "deprotonation_enthalpy_kj_per_mol": 1569.9}
{"substituent": "methyl", "molecule": "CC(N)CS(C)(=O)=O", "product": "CC([NH-])CS(C)(=O)=O", "deprotonation_enthalpy_kj_per_mol": 1572.8}
{"substituent": "H", "molecule": "CS(=O)(=O)CCN", "product": "CS(=O)(=O)CC[NH-]", "deprotonation_enthalpy_kj_per_mol": 1581.6}

## Exchange of bromine for chlorine with Cl

{"substituent": "chloro", "molecule": "OCC(Cl)Br", "product": "OCC(Cl)Cl + Br", "reaction_enthalpy_kj_per_mol": 6.6}
{"substituent": "bromo", "molecule": "OCC(Br)Br", "product": "OCC(Cl)Br + Br", "reaction_enthalpy_kj_per_mol": 7.0}
{"substituent": "cyanomethyl", "molecule": "N#CCC(Br)CO", "product": "N#CCC(Cl)CO + Br", "reaction_enthalpy_kj_per_mol": 7.7}
{"substituent": "carbamoyl", "molecule": "NC(=O)C(Br)CO", "product": "NC(=O)C(Cl)CO + Br", "reaction_enthalpy_kj_per_mol": 8.0}
{"substituent": "chloromethyl", "molecule": "OCC(Br)CCl", "product": "OCC(Cl)CCl + Br", "reaction_enthalpy_kj_per_mol": 8.9}
{"substituent": "4-pyridyl", "molecule": "OCC(Br)c1ccncc1", "product": "OCC(Cl)c1ccncc1 + Br", "reaction_enthalpy_kj_per_mol": 9.0}
{"substituent": "4-cyanophenyl", "molecule": "N#Cc1ccc(C(Br)CO)cc1", "product": "N#Cc1ccc(C(Cl)CO)cc1 + Br", "reaction_enthalpy_kj_per_mol": 9.2}
{"substituent": "4-aminophenyl", "molecule": "Nc1ccc(C(Br)CO)cc1", "product": "Nc1ccc(C(Cl)CO)cc1 + Br", "reaction_enthalpy_kj_per_mol": 9.8}
{"substituent": "ethynyl", "molecule": "C#CC(Br)CO", "product": "C#CC(Cl)CO + Br", "reaction_enthalpy_kj_per_mol": 10.6}
{"substituent": "2-furyl", "molecule": "OCC(Br)c1ccco1", "product": "OCC(Cl)c1ccco1 + Br", "reaction_enthalpy_kj_per_mol": 10.7}
{"substituent": "dimethylphosphino", "molecule": "CP(C)C(Br)CO", "product": "CP(C)C(Cl)CO + Br", "reaction_enthalpy_kj_per_mol": 10.9}
{"substituent": "dimethylamino", "molecule": "CN(C)C(Br)CO", "product": "CN(C)C(Cl)CO + Br", "reaction_enthalpy_kj_per_mol": 13.4}

## Proton affinity

{"substituent": "bromo", "molecule": "CCOC(=S)CBr", "product": "CCOC(=[SH+])CBr", "proton_affinity_kj_per_mol": 838.9}
{"substituent": "difluoromethyl", "molecule": "CCOC(=S)CC(F)F", "product": "CCOC(=[SH+])CC(F)F", "proton_affinity_kj_per_mol": 842.9}
{"substituent": "H", "molecule": "CCOC(C)=S", "product": "CCOC(C)=[SH+]", "proton_affinity_kj_per_mol": 859.5}
{"substituent": "formyl", "molecule": "CCOC(=S)CC=O", "product": "CCOC(=[SH+])CC=O", "proton_affinity_kj_per_mol": 860.6}
{"substituent": "silyl", "molecule": "CCOC(=S)C[SiH3]", "product": "CCOC(=[SH+])C[SiH3]", "proton_affinity_kj_per_mol": 872.2}
{"substituent": "methylthio", "molecule": "CCOC(=S)CSC", "product": "CCOC(=[SH+])CSC", "proton_affinity_kj_per_mol": 876.3}
{"substituent": "2-thienyl", "molecule": "CCOC(=S)Cc1cccs1", "product": "CCOC(=[SH+])Cc1cccs1", "proton_affinity_kj_per_mol": 881.9}
{"substituent": "2-hydroxyethyl", "molecule": "CCOC(=S)CCCO", "product": "CCOC(=[SH+])CCCO", "proton_affinity_kj_per_mol": 885.2}